Geometry and vibrations (computed, gas phase, Å, at the energy minimum)

C=CO[C@H](N)/C=C\OC(F)(F)F, C6H8F3NO2

20
C=CO[C@H](N)/C=C\OC(F)(F)F C6H8F3NO2
O 1.175 0.258 1.286
H 0.839 0.311 -3.166
H 0.746 -1.595 -1.434
H 0.250 1.800 -2.839
H -3.231 -0.321 -1.340
H -3.101 -0.054 1.045
C -2.207 0.088 0.459
O -1.327 0.093 -1.800
C 1.487 -0.017 2.569
C -2.298 -0.057 -0.863
C -0.014 0.476 -1.345
F 1.410 1.104 3.254
C 0.677 -0.730 -0.789
N 0.731 1.006 -2.440
H -0.126 1.252 -0.587
C 1.208 -0.825 0.419
F 2.719 -0.511 2.691
F 0.655 -0.908 3.106
H -1.296 0.337 0.979
H 1.704 -1.707 0.795

Vibrational wavenumbers, cm⁻¹: 18, 35, 82, 97, 120, 174, 198, 234, 284, 302, 397, 427, 439, 471, 542, 584, 616, 634, 640, 712, 738, 762, 827, 844, 891, 934, 962, 987, 993, 1009, 1096, 1193, 1213, 1224, 1230, 1276, 1295, 1323, 1348, 1367, 1412, 1453, 1473, 1672, 1678, 1746, 3092, 3183, 3195, 3204, 3230, 3279, 3513, 3602
Zero-point energy: 384.3 kJ/mol
Entropy at 298.15 K (vibrations below 60 cm^-1 counted as 60): 457.2 J/(mol K)
Rotational constants (GHz): 1.611, 0.504, 0.439

Cc1cnnc(NCC(=O)c2ccc3cncnc3n2)c1, C14H12N6O

33
Cc1cnnc(NCC(=O)c2ccc3cncnc3n2)c1 C14H12N6O
C -0.435 2.644 1.197
C -0.239 -1.963 -1.297
H -1.155 3.451 1.235
C 2.930 -0.015 -1.296
H 3.224 0.081 -2.339
C 0.511 0.609 2.139
H 3.824 -0.222 -0.707
H -2.839 -3.304 -2.500
H -2.623 -0.447 -3.104
C -2.617 -2.744 -1.591
H -0.319 -1.039 4.807
N -1.290 0.691 4.218
O 2.853 2.367 -1.381
N 0.544 -0.365 3.084
N -0.719 0.226 -2.904
C 2.409 1.356 -0.888
H -2.071 2.406 3.409
C -1.487 -1.791 -1.830
C 0.483 2.547 0.192
H 0.551 3.261 -0.615
C -0.339 -0.268 4.048
H 2.055 -1.533 -0.200
H -2.372 -3.454 -0.804
C -0.431 1.655 2.206
C 1.381 1.451 0.208
N 1.413 0.512 1.130
N 0.501 0.058 -2.374
N 2.023 -1.129 -1.122
C 0.743 -1.002 -1.611
C -1.322 1.628 3.302
C -1.665 -0.654 -2.646
H 0.002 -2.804 -0.660
H -3.522 -2.209 -1.307

Vibrational wavenumbers, cm⁻¹: 17, 30, 41, 65, 72, 80, 124, 165, 180, 198, 212, 228, 277, 285, 346, 391, 399, 427, 432, 466, 494, 510, 534, 548, 555, 572, 608, 627, 638, 664, 686, 735, 762, 770, 799, 841, 846, 877, 918, 920, 947, 949, 959, 993, 1001, 1005, 1012, 1041, 1067, 1080, 1106, 1129, 1145, 1156, 1211, 1212, 1237, 1256, 1289, 1311, 1340, 1348, 1364, 1384, 1399, 1420, 1423, 1427, 1441, 1465, 1484, 1493, 1503, 1510, 1540, 1591, 1601, 1636, 1650, 1663, 1768, 3045, 3074, 3114, 3132, 3136, 3152, 3178, 3180, 3185, 3194, 3227, 3606
Zero-point energy: 658.7 kJ/mol
Entropy at 298.15 K (vibrations below 60 cm^-1 counted as 60): 559.1 J/(mol K)
Rotational constants (GHz): 0.419, 0.274, 0.212

COC(=O)C[Si](C)(C)[C@H](C)[C@H]1SC[C@H]1NC(=O)c1ccccc1, C17H25NO3SSi

48
COC(=O)C[Si](C)(C)[C@H](C)[C@H]1SC[C@H]1NC(=O)c1ccccc1 C17H25NO3SSi
C 3.368 1.337 -3.266
C -0.764 3.908 0.687
O -0.426 -3.379 -0.670
C 0.666 0.730 3.621
C -0.540 1.981 1.849
C 1.843 0.009 -4.573
C 0.218 0.709 2.154
H 0.081 -1.036 -0.525
H -3.101 -1.570 2.255
H -1.593 -0.445 -0.520
H 2.530 2.388 -1.609
C -0.901 -1.157 -0.069
H 1.294 -0.127 3.861
C -0.868 2.401 0.399
H 0.068 -2.239 3.662
C 1.035 1.223 -2.651
H 1.107 2.098 -0.252
H -0.499 -3.240 2.328
N 0.149 1.970 -0.526
H -0.192 0.720 4.296
O -2.557 -2.894 -0.163
H 0.051 -5.281 -1.128
H 3.940 0.201 -4.993
C -1.414 -2.535 -0.312
C -0.140 1.566 -1.790
H -1.454 2.026 2.445
H 1.241 1.634 3.835
C -2.531 -0.665 2.466
H 1.064 -2.435 2.216
H 1.113 0.668 1.523
C -0.843 -4.736 -0.847
H -1.596 -4.803 -1.628
H -2.532 -0.501 3.545
H -1.706 4.338 1.021
C 3.129 0.486 -4.339
H -1.258 -5.130 0.078
H -0.209 0.034 -3.906
H -0.330 4.506 -0.109
C 0.799 0.381 -3.737
H -3.057 0.167 1.995
C 2.325 1.703 -2.422
S 0.347 3.595 2.116
H -1.823 2.059 0.005
O -1.286 1.440 -2.194
Si -0.803 -0.851 1.796
H 4.362 1.721 -3.088
H 1.654 -0.650 -5.409
C 0.040 -2.324 2.575

Vibrational wavenumbers, cm⁻¹: 15, 18, 21, 36, 49, 51, 65, 71, 86, 96, 131, 133, 143, 152, 156, 167, 179, 183, 192, 205, 206, 229, 246, 266, 278, 307, 326, 348, 371, 398, 409, 434, 436, 492, 520, 530, 593, 625, 637, 644, 680, 682, 690, 701, 702, 712, 717, 718, 762, 787, 792, 812, 834, 847, 860, 864, 866, 869, 905, 944, 948, 975, 990, 994, 1013, 1016, 1017, 1035, 1049, 1052, 1077, 1102, 1134, 1142, 1155, 1175, 1176, 1185, 1187, 1198, 1205, 1216, 1221, 1242, 1275, 1288, 1290, 1294, 1295, 1301, 1329, 1354, 1374, 1386, 1414, 1451, 1455, 1460, 1470, 1470, 1479, 1480, 1482, 1495, 1503, 1509, 1510, 1524, 1558, 1629, 1652, 1727, 1774, 3019, 3020, 3027, 3028, 3050, 3062, 3063, 3076, 3084, 3108, 3109, 3109, 3115, 3117, 3120, 3129, 3142, 3149, 3173, 3176, 3187, 3198, 3208, 3215, 3638
Zero-point energy: 1036.2 kJ/mol
Entropy at 298.15 K (vibrations below 60 cm^-1 counted as 60): 728.2 J/(mol K)
Rotational constants (GHz): 0.218, 0.195, 0.123

CC(=O)O[C@H](CN)Cc1cccs1, C9H13NO2S

26
CC(=O)O[C@H](CN)Cc1cccs1 C9H13NO2S
H 1.970 0.740 -2.314
H 1.027 2.062 -2.239
O 1.190 1.747 1.969
C -0.560 -1.771 0.480
C 0.237 3.871 1.358
H -2.218 -2.452 -0.711
H 1.029 -4.902 0.806
C 0.207 0.524 -0.191
H 0.750 4.255 2.232
N 1.036 1.084 -2.495
C -0.804 -0.300 0.602
H -0.838 4.004 1.469
O -0.012 1.924 0.074
C 0.065 0.357 -1.693
H 0.139 -0.705 -1.927
H 1.219 0.272 0.127
H -1.198 -4.880 -0.588
C -0.754 -4.012 -0.125
H -0.936 0.682 -1.983
C 0.405 -4.051 0.593
C -1.305 -2.701 -0.190
H 0.546 4.413 0.468
C 0.543 2.412 1.201
S 0.825 -2.503 1.194
H -1.808 -0.078 0.235
H -0.753 0.007 1.646

Vibrational wavenumbers, cm⁻¹: 22, 39, 44, 69, 74, 91, 136, 183, 207, 268, 295, 309, 320, 421, 455, 477, 541, 578, 611, 618, 660, 708, 712, 765, 810, 838, 854, 871, 895, 915, 958, 992, 1044, 1059, 1072, 1084, 1097, 1109, 1119, 1165, 1203, 1249, 1279, 1286, 1321, 1351, 1387, 1396, 1401, 1416, 1418, 1480, 1484, 1486, 1488, 1490, 1581, 1666, 1798, 3045, 3048, 3066, 3074, 3102, 3107, 3141, 3181, 3205, 3224, 3255, 3502, 3588
Zero-point energy: 557.5 kJ/mol
Entropy at 298.15 K (vibrations below 60 cm^-1 counted as 60): 499.8 J/(mol K)
Rotational constants (GHz): 1.257, 0.389, 0.338

COc1c(F)c(/C=N/c2nnsn2)c(CCO)c(C=O)c1C(F)F, C13H11F3N4O3S

35
COc1c(F)c(/C=N/c2nnsn2)c(CCO)c(C=O)c1C(F)F C13H11F3N4O3S
C -0.813 -0.152 -1.514
F -0.459 -1.404 -4.099
H -3.574 -1.027 1.676
F 2.761 -0.021 0.463
H 1.626 0.549 2.298
O -3.123 -0.640 -1.995
C -2.586 -1.180 1.230
C 0.407 0.093 0.565
F 0.147 0.681 -4.360
C 0.400 -0.268 -2.219
C 1.583 -0.048 -0.168
C 0.454 -0.479 -3.708
O -2.602 -2.241 0.301
C -0.833 0.024 -0.121
C 0.602 0.339 1.999
H -2.905 0.514 -0.051
H -1.903 -1.471 2.024
C 1.611 -0.229 -1.546
H -2.027 0.866 1.435
H 3.841 1.173 -1.348
C -2.066 -0.154 -2.332
N 1.107 1.417 4.476
S -0.002 0.779 6.517
H 4.476 0.486 -2.859
H 3.032 1.527 -2.899
C -2.133 0.153 0.622
C 3.577 0.776 -2.327
O 2.791 -0.414 -2.200
N -0.709 0.200 5.190
H 1.435 -0.803 -4.039
N -0.339 0.314 2.870
N 1.224 1.593 5.748
H -1.985 0.345 -3.305
H -3.037 -1.920 -0.497
C 0.020 0.625 4.175

Vibrational wavenumbers, cm⁻¹: 20, 29, 48, 54, 59, 64, 79, 87, 103, 125, 136, 143, 155, 165, 183, 197, 230, 239, 255, 286, 304, 320, 342, 356, 374, 416, 424, 439, 477, 499, 528, 549, 558, 570, 584, 604, 640, 664, 674, 735, 752, 776, 805, 811, 844, 870, 882, 898, 930, 981, 1012, 1016, 1029, 1058, 1061, 1083, 1087, 1110, 1136, 1162, 1184, 1198, 1212, 1223, 1266, 1292, 1301, 1342, 1353, 1362, 1391, 1398, 1413, 1420, 1440, 1451, 1464, 1475, 1493, 1504, 1505, 1509, 1516, 1527, 1614, 1637, 1670, 1749, 3015, 3027, 3038, 3096, 3121, 3125, 3126, 3148, 3161, 3168, 3764
Zero-point energy: 638.3 kJ/mol
Entropy at 298.15 K (vibrations below 60 cm^-1 counted as 60): 666.8 J/(mol K)
Rotational constants (GHz): 0.388, 0.118, 0.095

COc1c(F)c(/C=N\c2nnsn2)c(CCO)c(C=O)c1C(F)F, C13H11F3N4O3S

35
COc1c(F)c(/C=N\c2nnsn2)c(CCO)c(C=O)c1C(F)F C13H11F3N4O3S
C -0.022 0.002 1.195
H 1.577 0.323 -3.461
N -1.220 2.602 -1.114
C -1.014 -0.002 0.198
C 0.812 -0.425 -3.672
H 2.889 -1.895 -1.810
C 1.554 -0.912 -0.431
H 3.392 -0.366 1.433
F 3.366 -2.338 0.068
H -2.177 -1.893 3.629
S -2.110 3.066 -3.305
N -3.057 1.353 -0.172
O -1.981 -1.135 3.077
C -2.390 0.486 0.487
C 2.383 -0.400 1.859
H -2.873 0.050 1.354
H -0.163 0.054 -3.751
H -1.195 1.257 2.464
H 0.021 -1.274 3.629
C 2.908 -1.427 -0.832
N -3.102 2.199 -2.375
H -0.932 -0.079 4.526
C -2.465 2.022 -1.235
F 3.821 -0.413 -0.867
H 0.473 1.083 2.976
F -1.662 -0.544 -1.995
O 0.808 -1.429 -2.650
C 1.266 -0.451 0.870
N -0.886 3.222 -2.198
H 1.042 -0.941 -4.598
C -0.775 -0.535 3.546
C -0.709 -0.491 -1.059
O 2.231 -0.377 3.061
C 0.563 -0.939 -1.403
C -0.374 0.546 2.558

Vibrational wavenumbers, cm⁻¹: 17, 31, 50, 52, 57, 62, 75, 97, 100, 112, 120, 135, 151, 171, 173, 216, 231, 249, 261, 286, 290, 300, 313, 334, 363, 402, 423, 432, 463, 473, 514, 542, 563, 571, 579, 598, 636, 662, 664, 718, 739, 772, 808, 832, 843, 863, 878, 900, 942, 977, 994, 1017, 1023, 1043, 1071, 1086, 1092, 1097, 1131, 1158, 1182, 1184, 1199, 1223, 1260, 1276, 1302, 1312, 1317, 1360, 1377, 1400, 1402, 1416, 1443, 1447, 1473, 1485, 1489, 1495, 1502, 1510, 1515, 1532, 1616, 1642, 1693, 1746, 3033, 3038, 3041, 3067, 3104, 3119, 3136, 3161, 3166, 3174, 3864
Zero-point energy: 636.8 kJ/mol
Entropy at 298.15 K (vibrations below 60 cm^-1 counted as 60): 669.2 J/(mol K)
Rotational constants (GHz): 0.301, 0.184, 0.136